Conformers of COC(=O)[C@@]12C[C@H]([C@@H](O)c3cnccn3)CC[C@H]1COCN2 (calculated, gas phase, atoms numbered as in the SMILES, hydrogens last, ±0.1 kcal/mol)

conformer	shape	ΔE (kcal/mol)
1	C1-O2-C3-O4 1°; O2-C3-C5-C6 69°; C6-C7-C8-O9 56°; C7-C8-O9-H30 87°; C7-C8-C10-C11 96°; C3 on C5 axial; N22 on C5 equatorial; C8 on C7 equatorial; C19 on C18 equatorial; C3 on C5 axial; C6 on C5 equatorial; C17 on C18 equatorial; hydrogen bond O9-H···N15 2.16 Å	0.00
2	C1-O2-C3-O4 0°; O2-C3-C5-C6 -104°; C6-C7-C8-O9 -61°; C7-C8-O9-H30 112°; C7-C8-C10-C11 67°; C3 on C5 axial; N22 on C5 equatorial; C8 on C7 equatorial; C19 on C18 equatorial; C3 on C5 axial; C6 on C5 equatorial; C17 on C18 equatorial; hydrogen bond O9-H···N15 2.00 Å	0.45
3	C1-O2-C3-O4 0°; O2-C3-C5-C6 65°; C6-C7-C8-O9 169°; C7-C8-O9-H30 102°; C7-C8-C10-C11 81°; C3 on C5 axial; N22 on C5 equatorial; C8 on C7 equatorial; C19 on C18 equatorial; C3 on C5 axial; C6 on C5 equatorial; C17 on C18 equatorial; hydrogen bond O9-H···N15 2.05 Å	0.52
4	C1-O2-C3-O4 2°; O2-C3-C5-C6 -95°; C6-C7-C8-O9 -61°; C7-C8-O9-H30 114°; C7-C8-C10-C11 65°; hydrogen bond O9-H···N15 1.99 Å; hydrogen bond N22-H···O4 2.23 Å	1.36